# Deprotonation enthalpies, calculated (isolated molecules, 298.15 K, ±2 kJ/mol)

## Sc1c[nH]c2cc(Cc3ccccc3)ccc12

ion formed	atom	deprotonation enthalpy (kJ/mol)
Sc1c[n-]c2cc(Cc3ccccc3)ccc12	N	1425
[S-]c1c[nH]c2cc(Cc3ccccc3)ccc12	S	1433

## Sc1c[nH]c2cc(Cl)ccc12

ion formed	atom	deprotonation enthalpy (kJ/mol)
Sc1c[n-]c2cc(Cl)ccc12	N	1409